## Calculated deprotonation enthalpies (gas phase, 298.15 K, machine-learned potential, ±0.5 kcal/mol)

### C#Cc1cccc(C=CCOC)c1

| ion formed | atom | deprotonation enthalpy (kcal/mol) |
| --- | --- | --- |
| [C-]#Cc1cccc(C=CCOC)c1 | C | 368.4 |

### O=C(C[SiH3])CC(O)O

| ion formed | atom | deprotonation enthalpy (kcal/mol) |
| --- | --- | --- |
| O=C([CH-][SiH3])CC(O)O | C | 340.8 |
| O=C([CH-]C(O)O)C[SiH3] | C | 348.1 |
| O=C(C[SiH3])CC([O-])O | O | 352.8 |

### CC(=O)CS(C)=O

| ion formed | atom | deprotonation enthalpy (kcal/mol) |
| --- | --- | --- |
| [CH2-]C(=O)CS(C)=O | C | 353.3 |
| [CH2-]S(=O)CC(C)=O | C | 367.5 |

### COC1CC(C(N)=O)OC1=O

| ion formed | atom | deprotonation enthalpy (kcal/mol) |
| --- | --- | --- |
| COC1CC(C([NH-])=O)OC1=O | N | 346.9 |
| CO[C-]1CC(C(N)=O)OC1=O | C | 360.1 |
| COC1C[C-](C(N)=O)OC1=O | C | 364.9 |

### CC(C)(C)c1cc(C(=O)O)c(CO)o1

| ion formed | atom | deprotonation enthalpy (kcal/mol) |
| --- | --- | --- |
| CC(C)(C)c1cc(C(=O)[O-])c(CO)o1 | O | 332.1 |